**Geometry and vibrations of C1O[C@@H]1[C@H]1CS1, C4H6OS (computed, gas phase, Å, at the energy minimum)**

12
C1O[C@@H]1[C@H]1CS1 C4H6OS
C -0.3821 -1.9136 0.0580
O 1.0031 -1.5509 0.0072
C 0.0267 -0.6029 -0.4335
C -0.1120 0.6044 0.4197
C 0.4827 1.8795 -0.0355
S -1.3277 1.8332 -0.1322
H -0.6798 -2.6814 -0.6433
H -0.7945 -1.9909 1.0564
H 0.0205 -0.4158 -1.5022
H -0.1131 0.4097 1.4845
H 0.8854 2.5482 0.7107
H 0.9906 1.8807 -0.9899

Vibrational wavenumbers, cm⁻¹: 87, 196, 262, 352, 476, 656, 721, 820, 851, 927, 946, 960, 1052, 1064, 1098, 1158, 1166, 1168, 1219, 1281, 1313, 1470, 1490, 1538, 3114, 3136, 3140, 3168, 3211, 3233
Zero-point energy: 59.0 kcal/mol
Entropy at 298.15 K (vibrations below 60 cm^-1 counted as 60): 327.0 J/(mol K)
Rotational constants (GHz): 8.047, 1.760, 1.553